Computed electron affinities of radicals (isolated molecules, 298.15 K, ±0.5 kcal/mol)

| radical | anion | electron affinity (kcal/mol) |
| --- | --- | --- |
| O=C1NC[C]1C1CCC1 | O=C1NC[C-]1C1CCC1 | 35.8 |
| COCC(=O)N[CH]C(N)=O | COCC(=O)N[CH-]C(N)=O | 36.2 |
| CO[CH]C(=O)NCC(N)=O | CO[CH-]C(=O)NCC(N)=O | 37.8 |
| CON1CC([N+](=O)[O-])[CH]C1=O | CON1CC([N+](=O)[O-])[CH-]C1=O | 63.0 |
| O=C1[N]CC1C1CCC1 | O=C1[N-]CC1C1CCC1 | 64.4 |
| COCC(=O)NCC([NH])=O | COCC(=O)NCC([NH-])=O | 78.2 |
| COCC(=O)[N]CC(N)=O | COCC(=O)[N-]CC(N)=O | 79.3 |
| [O]C(=O)N1CCC([N+](=O)[O-])C1 | O=C([O-])N1CCC([N+](=O)[O-])C1 | 88.1 |